## Calculated proton affinities (isolated molecules, 298.15 K, ±2 kJ/mol)

### O=S(=O)(NC1NCCc2nnsc21)c1nnno1

ion formed	atom	proton affinity (kJ/mol)
O=S(=O)(NC1NCCc2[nH+]nsc21)c1nnno1	N	879.1
O=S(=O)(NC1[NH2+]CCc2nnsc21)c1nnno1	N	873.6
O=S(=O)(NC1NCCc2n[nH+]sc21)c1nnno1	N	863.2
O=S(=O)(NC1NCCc2nnsc21)c1n[nH+]no1	N	751.2
O=S(=O)(NC1NCCc2nnsc21)c1nn[nH+]o1	N	713.8

### FC(F)(F)c1cccc(-c2ccccc2)n1

ion formed	atom	proton affinity (kJ/mol)
FC(F)(F)c1cccc(-c2ccccc2)[nH+]1	N	916.3

### SC1C=CCC1

ion formed	atom	proton affinity (kJ/mol)
[SH2+]C1C=CCC1	S	813.0

### O=C(O)CC1C(=O)OCC1c1ccccc1

ion formed	atom	proton affinity (kJ/mol)
O=C(O)CC1C(=[OH+])OCC1c1ccccc1	O	891.6
O=C(O)CC1C(=O)[OH+]CC1c1ccccc1	O	790.0

### COCOCc1ccc(N)cc1

ion formed	atom	proton affinity (kJ/mol)
COCOCc1ccc([NH3+])cc1	N	882.9
C[OH+]COCc1ccc(N)cc1	O	869.1
COC[OH+]Cc1ccc(N)cc1	O	855.0

### Cc1ncc(C(F)(F)F)cn1

ion formed	atom	proton affinity (kJ/mol)
Cc1ncc(C(F)(F)F)c[nH+]1	N	873.9